Enthalpies of homolysis, computed (isolated molecules, 298.15 K, some bonds left out, from a machine-learned potential, ±0.5 kcal/mol)

ON=COC1CCC1:

| bond | radicals formed | enthalpy of homolysis (kcal/mol) |
| --- | --- | --- |
| C-H | ON=[C]OC1CCC1 + hydrogen atom, [H] | 108.4 |
| C-H | ON=COC1[CH]CC1 + hydrogen atom, [H] | 101.4 |
| C-H | ON=COC1C[CH]C1 + hydrogen atom, [H] | 100.6 |
| C-H | ON=CO[C]1CCC1 + hydrogen atom, [H] | 99.3 |
| C-O | [CH]=NO + [O]C1CCC1 | 96.9 |
| O-H | [O]N=COC1CCC1 + hydrogen atom, [H] | 88.7 |
| C-O | [O]C=NO + [CH]1CCC1 | 64.4 |
| N-O | hydroxyl radical, [OH] + [N]=COC1CCC1 | 62.5 |

ON=COc1nnon1:

| bond | radicals formed | enthalpy of homolysis (kcal/mol) |
| --- | --- | --- |
| C-H | ON=[C]Oc1nnon1 + hydrogen atom, [H] | 111.1 |
| O-H | [O]N=COc1nnon1 + hydrogen atom, [H] | 88.4 |
| C-O | [O]C=NO + [c]1nnon1 | 79.7 |
| N-O | hydroxyl radical, [OH] + [N]=COc1nnon1 | 65.1 |

ON=Cc1cc(O)co1:

| bond | radicals formed | enthalpy of homolysis (kcal/mol) |
| --- | --- | --- |
| C-H | ON=Cc1cc(O)[c]o1 + hydrogen atom, [H] | 120.8 |
| C-C | [CH]=NO + Oc1c[c]oc1 | 120.5 |
| C-H | ON=Cc1[c]c(O)co1 + hydrogen atom, [H] | 120.5 |
| C-O | ON=Cc1c[c]co1 + hydroxyl radical, [OH] | 113.2 |
| O-H | [O]N=Cc1cc(O)co1 + hydrogen atom, [H] | 83.6 |
| O-H | [O]c1coc(C=NO)c1 + hydrogen atom, [H] | 82.3 |
| N-O | hydroxyl radical, [OH] + [N]=Cc1cc(O)co1 | 64.4 |

ON=Cc1cc[nH]c1:

| bond | radicals formed | enthalpy of homolysis (kcal/mol) |
| --- | --- | --- |
| C-H | ON=Cc1[c][nH]cc1 + hydrogen atom, [H] | 120.4 |
| C-C | [CH]=NO + [c]1cc[nH]c1 | 120.2 |
| C-H | ON=Cc1c[c][nH]c1 + hydrogen atom, [H] | 120.1 |
| C-H | ON=Cc1[c]c[nH]c1 + hydrogen atom, [H] | 119.8 |
| N-H | ON=CC1=C[N]C=C1 + hydrogen atom, [H] | 93.7 |
| O-H | [O]N=Cc1cc[nH]c1 + hydrogen atom, [H] | 83.0 |
| N-O | hydroxyl radical, [OH] + [N]=Cc1cc[nH]c1 | 63.1 |

ON=Cc1cc[nH]n1:

| bond | radicals formed | enthalpy of homolysis (kcal/mol) |
| --- | --- | --- |
| C-H | ON=Cc1[c]c[nH]n1 + hydrogen atom, [H] | 121.6 |
| C-H | ON=Cc1c[c][nH]n1 + hydrogen atom, [H] | 119.7 |
| C-C | [CH]=NO + [c]1cc[nH]n1 | 117.8 |
| C-H | ON=[C]c1cc[nH]n1 + hydrogen atom, [H] | 106.6 |
| N-H | ON=CC1=N[N]C=C1 + hydrogen atom, [H] | 103.3 |
| O-H | [O]N=Cc1cc[nH]n1 + hydrogen atom, [H] | 83.2 |
| N-O | hydroxyl radical, [OH] + [N]=Cc1cc[nH]n1 | 62.9 |

ON=Cc1ccc[nH]1:

| bond | radicals formed | enthalpy of homolysis (kcal/mol) |
| --- | --- | --- |
| C-C | [CH]=NO + [c]1ccc[nH]1 | 123.6 |
| C-H | ON=Cc1c[c]c[nH]1 + hydrogen atom, [H] | 119.7 |
| C-H | ON=Cc1cc[c][nH]1 + hydrogen atom, [H] | 119.6 |
| C-H | ON=Cc1[c]cc[nH]1 + hydrogen atom, [H] | 119.5 |
| N-H | ON=CC1=CC=C[N]1 + hydrogen atom, [H] | 92.8 |
| O-H | [O]N=Cc1ccc[nH]1 + hydrogen atom, [H] | 84.6 |
| N-O | hydroxyl radical, [OH] + [N]=Cc1ccc[nH]1 | 64.3 |

ON=Cc1cccnc1:

| bond | radicals formed | enthalpy of homolysis (kcal/mol) |
| --- | --- | --- |
| C-H | ON=Cc1c[c]cnc1 + hydrogen atom, [H] | 113.3 |
| C-H | ON=Cc1[c]ccnc1 + hydrogen atom, [H] | 113.1 |
| C-C | [CH]=NO + [c]1cccnc1 | 112.3 |
| C-H | ON=Cc1cc[c]nc1 + hydrogen atom, [H] | 107.6 |
| C-H | ON=Cc1[c]nccc1 + hydrogen atom, [H] | 107.2 |
| C-H | ON=[C]c1cccnc1 + hydrogen atom, [H] | 104.4 |
| O-H | [O]N=Cc1cccnc1 + hydrogen atom, [H] | 83.2 |
| N-O | hydroxyl radical, [OH] + [N]=Cc1cccnc1 | 63.2 |

ON=Cc1cccnn1:

| bond | radicals formed | enthalpy of homolysis (kcal/mol) |
| --- | --- | --- |
| C-H | ON=Cc1[c]ccnn1 + hydrogen atom, [H] | 112.5 |
| C-H | ON=Cc1c[c]cnn1 + hydrogen atom, [H] | 111.7 |
| C-C | [CH]=NO + [c]1cccnn1 | 109.3 |
| C-H | ON=Cc1cc[c]nn1 + hydrogen atom, [H] | 109.2 |
| C-H | ON=[C]c1cccnn1 + hydrogen atom, [H] | 107.4 |
| O-H | [O]N=Cc1cccnn1 + hydrogen atom, [H] | 83.5 |
| N-O | hydroxyl radical, [OH] + [N]=Cc1cccnn1 | 63.4 |